**Electron affinities of radicals, calculated (gas phase, 298.15 K, ±0.5 kcal/mol)**

radical,anion,electron affinity (kcal/mol)
C1=CC(C2CC2)=N[N]1,c1cc(C2CC2)n[n-]1,62.0
C1=N[N]C(C2CO2)=C1,c1cc(C2CO2)[n-]n1,71.1
C=Cc1cccc([O])c1,C=Cc1cccc([O-])c1,55.0
CCc1cccc([NH])c1,CCc1cccc([NH-])c1,37.1
CCc1cccc([O])c1,CCc1cccc([O-])c1,51.7
COc1cccc([NH])c1,COc1cccc([NH-])c1,37.9
CSc1cccc([NH])c1,CSc1cccc([NH-])c1,41.3